Enthalpies of isomers, calculated (isolated molecules, 298.15 K)

C13H17NO4 (±3 kJ/mol):

| isomer | enthalpy above the lowest of these (kJ/mol) |
| --- | --- |
| C=C(C)CC(OC)(OC)c1ccc([N+](=O)[O-])cc1 | 479 |
| COc1cccc2c1CCO[C@H](C=O)N2CCO | 272 |
| COC(=O)CN(C)C(=O)Cc1ccc(OC)cc1 | 123 |
| COc1ccc(CN(C)C(=O)COC(C)=O)cc1 | 117 |
| CO[C@H]1OCc2cc(C(=O)O)ccc2N1C(C)C | 97 |
| COc1ccc(CC(=O)N(C)COC(C)=O)cc1 | 96 |
| COC(=O)[C@@H]1CC[C@@H](C(=O)Oc2ccc[nH]2)CC1 | 79 |
| CC(C)(C)c1cc(C(=O)O)cc(CO)c1C(N)=O | 0 |

C10H18F3N2O2P (±1.2 kJ/mol):

| isomer | enthalpy above the lowest of these (kJ/mol) |
| --- | --- |
| CP(C)/C(=N/O)[C@]1(OC(F)(F)F)CCCNCC1 | 4 |
| CP(C)/C(=N\O)[C@]1(OC(F)(F)F)CCCNCC1 | 0 |

C5H10BrOPS (±1.7 kJ/mol):

| isomer | enthalpy above the lowest of these (kJ/mol) |
| --- | --- |
| CP(C)CC(=S)OCBr | 56 |
| CP(C)CSC(=O)CBr | 7 |
| CP(C)CC(=O)SCBr | 0 |

C13H10N2O (±1.1 kJ/mol):

| isomer | enthalpy above the lowest of these (kJ/mol) |
| --- | --- |
| C=C[C@H](O/C=C\C#N)c1ccc(C#N)cc1 | 1 |
| C=C[C@H](O/C=C/C#N)c1ccc(C#N)cc1 | 0 |